Computed reaction energies (gas phase, 298.15 K, ±0.4 to 1 kcal/mol):

reaction,type,heat of reaction (kcal/mol),ΔG (kcal/mol)
CC(=O)OC1CN(C(C)=O)CCO1 + ClCl (chlorine) = CC(=O)OC1(Cl)CN(C(C)=O)CCO1 + Cl (hydrogen chloride),chlorination of a saturated carbon,-29.2,-28.2
NNC1(Nc2cc(O)n[nH]2)CNCC2CCOC21 + ClCl (chlorine) = NNC1(Nc2cc(O)n[nH]2)CNCC2(Cl)CCOC21 + Cl (hydrogen chloride),chlorination of a saturated carbon,-30.9,-30.9
CCc1ccc2c(N(C)C)c[nH]c2c1 + ClCl (chlorine) = CCc1ccc2c(N(C)C)c[nH]c2c1Cl + Cl (hydrogen chloride),chlorination of the aromatic ring,-31.3,-30.5
CC(=O)OCNCS + O (water) = CC(=O)O (acetic acid) + OCNCS,hydrolysis of the C(=O)-O bond,4.0,2.6
CN=CN + [H][H] (hydrogen) = CNCN,hydrogenation of the C=N bond,-11.2,-2.7
C=CC(O)=CC(=O)COC + Br (hydrogen bromide) = COCC(=O)C=C(O)CCBr,addition of hydrogen bromide to the C=C bond,-14.5,-3.5
NCC(=O)NO + ClCl (chlorine) = NC(Cl)C(=O)NO + Cl (hydrogen chloride),chlorination of a saturated carbon,-30.2,-29.8